# Isomers (computed, isolated molecules, 298.15 K)

## C13H13F3N6O2 (±1.4 kJ/mol)

isomer: relative enthalpy (kJ/mol)
CC(C)c1ncnc(/N=N\[C@@H](OC(F)(F)F)C(=O)c2cc[nH]c2)n1: 18
CC(C)c1ncnc(/N=N/[C@@H](OC(F)(F)F)C(=O)c2cc[nH]c2)n1: 0

## C10H12N4O5S (±4 kJ/mol)

CN[C@@]1(S)CNc2ncccc2[C@@]1(OC(=O)O)[N+](=O)[O-]: 160
CC(=O)[C@@]1(C(=O)O)SCCC[C@@H]1C(=O)Oc1nnn[nH]1: 0

## C4H6N4 (±1.5 kJ/mol)

C[C@@H](CC#N)N=[N+]=[N-]: 102
CNc1ccnnn1: 98
C=Cn1nnnc1C: 94
NCc1cnncn1: 54
NNc1cncnc1: 45
NNc1ccncn1: 0